## Tautomeric equilibria (calculated, gas phase, 298.15 K, ±0.016 eV)

{"tautomer_a": "NC(=O)CS(=O)(=O)O", "tautomer_b": "N=C(O)CS(=O)(=O)O", "delta_h_a_to_b_ev": 0.669, "delta_g_a_to_b_ev": 0.669}
{"tautomer_a": "NC(=O)CS(=O)(=O)O", "tautomer_b": "NC(O)=CS(=O)(=O)O", "delta_h_a_to_b_ev": 0.663, "delta_g_a_to_b_ev": 0.643}
{"tautomer_a": "O=[N+]([O-])CS(=O)(=O)O", "tautomer_b": "O=S(=O)(O)C=[N+]([O-])O", "delta_h_a_to_b_ev": 0.518, "delta_g_a_to_b_ev": 0.520}
{"tautomer_a": "CC(=O)CCS(C)(=O)=O", "tautomer_b": "C=C(O)CCS(C)(=O)=O", "delta_h_a_to_b_ev": 0.508, "delta_g_a_to_b_ev": 0.557}
{"tautomer_a": "CC(=O)CCS(C)(=O)=O", "tautomer_b": "CC(O)=CCS(C)(=O)=O", "delta_h_a_to_b_ev": 0.282, "delta_g_a_to_b_ev": 0.307}